Bonds broken and formed (calculated, gas phase, 298.15 K, bond dissociation enthalpies in kcal/mol, machine-learned potential, ±0.5 kcal/mol):

(4-fluorophenyl)cyclopropane, Fc1ccc(C2CC2)cc1 + hydrogen fluoride, F -> fluorocyclopropane, FC1CC1 + fluorobenzene, Fc1ccccc1; broken C-C in (4-fluorophenyl)cyclopropane, Fc1ccc(C2CC2)cc1 113.1, F-H in hydrogen fluoride, F 136.3; formed C-F in fluorocyclopropane, FC1CC1 119.8, C-H in fluorobenzene, Fc1ccccc1 113.7; ΔH 249.4 - 233.5 = 15.9 kcal/mol